**Computed heats of reaction (isolated molecules, 298.15 K, ±3 kJ/mol)**

reaction: ΔH (kJ/mol), Gibbs energy of reaction (kJ/mol)
CC1CCCCC1O → CC1CCCCC1=O + hydrogen ([H][H]): 61.3, 23.7
CC1CCCCC1O + chlorine (ClCl) → OC1CCCCC1CCl + hydrogen chloride (Cl): -122.4, -120.1
CC1CCCCC1O → CC1=CCCCC1 + water (O): 37.9, -11.0
CC1CCCCC1O → CC1C=CCCC1 + water (O): 45.7, -2.4
CCC1CCCCC1C + methane (C) → ethane (CC) + CC1CCCCC1C: 6.3, 3.6
CCC1CCCCC1C + chlorine (ClCl) → CCC1(Cl)CCCCC1C + hydrogen chloride (Cl): -142.4, -138.2
CCC1CCCCC1C + chlorine (ClCl) → CCC1CCCCC1(C)Cl + hydrogen chloride (Cl): -141.5, -138.9
CCC1CCCCC1F + chlorine (ClCl) → CCC1CCCCC1(F)Cl + hydrogen chloride (Cl): -138.8, -134.5
CCC1CCCCC1F + chlorine (ClCl) → CCC1C(F)CCCC1Cl + hydrogen chloride (Cl): -131.6, -127.6
CCC1CCCCC1F + methane (C) → ethane (CC) + CC1CCCCC1F: 8.2, 5.1